## Calculated conformers (isolated molecules, atoms numbered as in the SMILES, hydrogens last, ±0.1 kcal/mol)

### O=C(c1ncc[nH]1)c1cc(Cl)c(Cl)cc1CO

| conformer | shape | ΔE (kcal/mol) |
| --- | --- | --- |
| 1 | O1-C2-C3-N4 174°; O1-C2-C8-C9 147°; C14-C15-C16-O17 -99°; C15-C16-O17-H25 -70°; hydrogen bond O17-H···O1 2.00 Å | 0.00 |
| 2 | O1-C2-C3-N4 173°; O1-C2-C8-C9 -44°; C14-C15-C16-O17 -74°; C15-C16-O17-H25 -66°; hydrogen bond O17-H···N4 1.97 Å | 0.01 |
| 3 | O1-C2-C3-N4 -173°; O1-C2-C8-C9 -160°; C14-C15-C16-O17 -10°; C15-C16-O17-H25 175° | 2.28 |

### CC(C)(C)[C@H]1CC[C@@H]1CF

| conformer | shape | ΔE (kcal/mol) |
| --- | --- | --- |
| 1 | C1-C2-C5-C6 -56°; C7-C8-C9-F10 -55° | 0.00 |
| 2 | C1-C2-C5-C6 -51°; C7-C8-C9-F10 -169° | 0.79 |

### CC(=O)CC(=O)C(=O)Cc1ccccc1

| conformer | shape | ΔE (kcal/mol) |
| --- | --- | --- |
| 1 | C1-C2-C4-C5 -154°; C2-C4-C5-O6 -117°; C4-C5-C7-O8 5°; C5-C7-C9-C10 -86°; C7-C9-C10-C11 -78° | 0.00 |
| 2 | C1-C2-C4-C5 149°; C2-C4-C5-O6 127°; C4-C5-C7-O8 -15°; C5-C7-C9-C10 -75°; C7-C9-C10-C11 -72° | 0.17 |
| 3 | C1-C2-C4-C5 171°; C2-C4-C5-O6 120°; C4-C5-C7-O8 -27°; C5-C7-C9-C10 178°; C7-C9-C10-C11 78° | 0.38 |
| 4 | C1-C2-C4-C5 -173°; C2-C4-C5-O6 -118°; C4-C5-C7-O8 29°; C5-C7-C9-C10 179°; C7-C9-C10-C11 -88° | 0.44 |
| 5 | C1-C2-C4-C5 34°; C2-C4-C5-O6 -106°; C4-C5-C7-O8 16°; C5-C7-C9-C10 76°; C7-C9-C10-C11 -100° | 0.73 |

### CC(=O)[C@H](O)C[C@@](C)(CC#N)c1ccccc1

| conformer | shape | ΔE (kcal/mol) |
| --- | --- | --- |
| 1 | C1-C2-C4-O5 -179°; C2-C4-O5-H22 2°; C2-C4-C6-C7 -166°; C4-C6-C7-C8 177°; C6-C7-C9-C10 -173°; hydrogen bond O5-H···O3 1.96 Å | 0.00 |
| 2 | C1-C2-C4-O5 -178°; C2-C4-O5-H22 1°; C2-C4-C6-C7 -167°; C4-C6-C7-C8 -64°; C6-C7-C9-C10 42°; hydrogen bond O5-H···O3 1.95 Å | 0.92 |
| 3 | C1-C2-C4-O5 -167°; C2-C4-O5-H22 -2°; C2-C4-C6-C7 49°; C4-C6-C7-C8 49°; C6-C7-C9-C10 47°; hydrogen bond O5-H···O3 1.99 Å | 1.80 |
| 4 | C1-C2-C4-O5 180°; C2-C4-O5-H22 3°; C2-C4-C6-C7 178°; C4-C6-C7-C8 -78°; C6-C7-C9-C10 174°; hydrogen bond O5-H···O3 1.96 Å | 2.78 |
| 5 | C1-C2-C4-O5 -175°; C2-C4-O5-H22 -3°; C2-C4-C6-C7 -161°; C4-C6-C7-C8 -30°; C6-C7-C9-C10 -55°; hydrogen bond O5-H···O3 1.96 Å | 2.82 |

### COc1ccc(NC(=O)NCC(C)=O)cc1

| conformer | shape | ΔE (kcal/mol) |
| --- | --- | --- |
| 1 | C1-O2-C3-C4 -1°; C5-C6-N7-C8 65°; C6-N7-C8-O9 168°; N7-C8-N10-C11 177°; C8-N10-C11-C12 -178° | 0.00 |
| 2 | C1-O2-C3-C4 1°; C5-C6-N7-C8 -68°; C6-N7-C8-O9 -168°; N7-C8-N10-C11 179°; C8-N10-C11-C12 -175° | 0.02 |
| 3 | C1-O2-C3-C4 179°; C5-C6-N7-C8 -176°; C6-N7-C8-O9 -1°; N7-C8-N10-C11 170°; C8-N10-C11-C12 -153° | 0.10 |
| 4 | C1-O2-C3-C4 -180°; C5-C6-N7-C8 -14°; C6-N7-C8-O9 6°; N7-C8-N10-C11 -171°; C8-N10-C11-C12 162° | 0.40 |
| 5 | C1-O2-C3-C4 180°; C5-C6-N7-C8 -173°; C6-N7-C8-O9 0°; N7-C8-N10-C11 168°; C8-N10-C11-C12 -75° | 0.93 |

### OC[C@H](O)c1ccc(C(F)(F)F)cc1

| conformer | shape | ΔE (kcal/mol) |
| --- | --- | --- |
| 1 | H15-O1-C2-C3 53°; O1-C2-C3-O4 -61°; C2-C3-O4-H19 172°; C2-C3-C5-C6 -95°; C7-C8-C9-F10 -95° | 0.00 |
| 2 | H15-O1-C2-C3 167°; O1-C2-C3-O4 -58°; C2-C3-O4-H19 46°; C2-C3-C5-C6 -81°; C7-C8-C9-F10 25°; hydrogen bond O4-H···O1 2.21 Å | 0.17 |
| 3 | H15-O1-C2-C3 166°; O1-C2-C3-O4 -57°; C2-C3-O4-H19 46°; C2-C3-C5-C6 -84°; C7-C8-C9-F10 -34°; hydrogen bond O4-H···O1 2.20 Å | 0.19 |
| 4 | H15-O1-C2-C3 69°; O1-C2-C3-O4 55°; C2-C3-O4-H19 -34°; C2-C3-C5-C6 -72°; C7-C8-C9-F10 -88°; hydrogen bond O4-H···O1 2.22 Å | 0.54 |
| 5 | H15-O1-C2-C3 -68°; O1-C2-C3-O4 -178°; C2-C3-O4-H19 178°; C2-C3-C5-C6 -97°; C7-C8-C9-F10 -155° | 1.58 |